## Conformers, calculated (gas phase, atoms numbered as in the SMILES, hydrogens last, from a machine-learned potential, ±0.4 kJ/mol)

### c1nncn1CCC[C@@H]1C[C@H]2CCSCC[C@@H]2S1

conformer: shape | ΔE (kJ/mol)
1: C4-N5-C6-C7 -105°; N5-C6-C7-C8 58°; C6-C7-C8-C9 -167°; C7-C8-C9-C10 178° | 0.00
2: C4-N5-C6-C7 125°; N5-C6-C7-C8 -58°; C6-C7-C8-C9 -76°; C7-C8-C9-C10 -165° | 6.16
3: C4-N5-C6-C7 103°; N5-C6-C7-C8 -60°; C6-C7-C8-C9 -179°; C7-C8-C9-C10 -178° | 6.89
4: C4-N5-C6-C7 97°; N5-C6-C7-C8 -69°; C6-C7-C8-C9 129°; C7-C8-C9-C10 -75° | 8.23
5: C4-N5-C6-C7 106°; N5-C6-C7-C8 -176°; C6-C7-C8-C9 -176°; C7-C8-C9-C10 -175° | 11.44

### c1nncn1CCC[C@@H]1C[C@H]2CCSCC[C@H]2S1

1: C4-N5-C6-C7 61°; N5-C6-C7-C8 55°; C6-C7-C8-C9 56°; C7-C8-C9-C10 175° | 0.00
2: C4-N5-C6-C7 62°; N5-C6-C7-C8 54°; C6-C7-C8-C9 57°; C7-C8-C9-C10 177° | 0.91
3: C4-N5-C6-C7 70°; N5-C6-C7-C8 57°; C6-C7-C8-C9 177°; C7-C8-C9-C10 179° | 1.89
4: C4-N5-C6-C7 -74°; N5-C6-C7-C8 -61°; C6-C7-C8-C9 -80°; C7-C8-C9-C10 -171° | 2.47
5: C4-N5-C6-C7 90°; N5-C6-C7-C8 -178°; C6-C7-C8-C9 -179°; C7-C8-C9-C10 -177° | 5.10